Conformers, computed (gas phase, atoms numbered as in the SMILES, hydrogens last, ±0.4 kJ/mol)

CC(=O)C[C@H](O)C(=O)Cc1ccc([N+](=O)[O-])cc1

{"conformer": "1", "shape": "C1-C2-C4-C5 161°; C2-C4-C5-O6 64°; C4-C5-O6-H25 -56°; C4-C5-C7-O8 -26°; C5-C7-C9-C10 -91°; hydrogen bond O6-H···O3 2.02 Å", "delta_e_kj_per_mol": 0.0}
{"conformer": "2", "shape": "C1-C2-C4-C5 158°; C2-C4-C5-O6 64°; C4-C5-O6-H25 -53°; C4-C5-C7-O8 -20°; C5-C7-C9-C10 66°; hydrogen bond O6-H···O3 1.98 Å", "delta_e_kj_per_mol": 0.2}
{"conformer": "3", "shape": "C1-C2-C4-C5 -171°; C2-C4-C5-O6 -62°; C4-C5-O6-H25 61°; C4-C5-C7-O8 -69°; C5-C7-C9-C10 -76°; hydrogen bond O6-H···O3 2.04 Å", "delta_e_kj_per_mol": 1.8}
{"conformer": "4", "shape": "C1-C2-C4-C5 -173°; C2-C4-C5-O6 -62°; C4-C5-O6-H25 63°; C4-C5-C7-O8 -66°; C5-C7-C9-C10 -77°; hydrogen bond O6-H···O3 2.06 Å", "delta_e_kj_per_mol": 1.9}
{"conformer": "5", "shape": "C1-C2-C4-C5 169°; C2-C4-C5-O6 65°; C4-C5-O6-H25 -57°; C4-C5-C7-O8 -37°; C5-C7-C9-C10 172°; hydrogen bond O6-H···O3 2.08 Å", "delta_e_kj_per_mol": 2.6}

CC(=O)CCC(=O)[C@H](N)O

{"conformer": "1", "shape": "C1-C2-C4-C5 178°; C2-C4-C5-C6 -61°; C4-C5-C6-O7 -33°; C5-C6-C8-N9 -51°; C6-C8-N9-H19 -58°; hydrogen bond O10-H···O7 1.97 Å", "delta_e_kj_per_mol": 0.0}
{"conformer": "2", "shape": "C1-C2-C4-C5 -179°; C2-C4-C5-C6 63°; C4-C5-C6-O7 33°; C5-C6-C8-N9 -53°; C6-C8-N9-H19 -74°; hydrogen bond O10-H···O7 1.99 Å", "delta_e_kj_per_mol": 0.7}

CC(=O)CCC(=O)[C@H](O)C(C)=O

{"conformer": "1", "shape": "C1-C2-C4-C5 179°; C2-C4-C5-C6 -62°; C4-C5-C6-O7 -30°; C5-C6-C8-O9 32°; C6-C8-O9-H21 -119°; hydrogen bond O9-H···O12 1.94 Å", "delta_e_kj_per_mol": 0.0}
{"conformer": "2", "shape": "C1-C2-C4-C5 176°; C2-C4-C5-C6 61°; C4-C5-C6-O7 36°; C5-C6-C8-O9 -175°; C6-C8-O9-H21 -2°; hydrogen bond O9-H···O7 1.96 Å", "delta_e_kj_per_mol": 1.0}
{"conformer": "3", "shape": "C1-C2-C4-C5 -178°; C2-C4-C5-C6 -63°; C4-C5-C6-O7 -37°; C5-C6-C8-O9 -179°; C6-C8-O9-H21 2°; hydrogen bond O9-H···O7 1.97 Å", "delta_e_kj_per_mol": 6.4}
{"conformer": "4", "shape": "C1-C2-C4-C5 170°; C2-C4-C5-C6 54°; C4-C5-C6-O7 -135°; C5-C6-C8-O9 27°; C6-C8-O9-H21 -127°; hydrogen bond O9-H···O12 1.96 Å", "delta_e_kj_per_mol": 9.1}
{"conformer": "5", "shape": "C1-C2-C4-C5 176°; C2-C4-C5-C6 62°; C4-C5-C6-O7 37°; C5-C6-C8-O9 -42°; C6-C8-O9-H21 -118°; hydrogen bond O9-H···O12 1.96 Å", "delta_e_kj_per_mol": 11.1}